## Torsional profiles (computed, gas phase, the rest relaxed at each angle, atoms numbered as in the SMILES, hydrogens last, ±0.004 eV)

### Nc1ccc(-c2cccs2)cc1

C4-C5-C6-C7 angle (degrees)  energy (eV)
0                            0.015
30                           0.000
60                           0.045
90                           0.096
120                          0.044
150                          0.000
180                          0.015
210                          0.000
240                          0.044
270                          0.096
300                          0.045
330                          0.000

### CC[C@@H]1CNC1=O

C1-C2-C3-C4 angle (degrees)  energy (eV)
0                            0.164
30                           0.053
60                           0.014
90                           0.121
120                          0.166
150                          0.046
180                          0.007
210                          0.108
240                          0.124
270                          0.022
300                          0.025
330                          0.161

### FC(F)(F)[C@@H]1CC=CCC1

F1-C2-C5-C6 angle (degrees)  energy (eV)
0                            0.195
30                           0.119
60                           0.000
90                           0.068
120                          0.193
150                          0.123
180                          0.000
210                          0.070
240                          0.194
270                          0.120
300                          0.000
330                          0.071

### COC[C@@H]1CCOC1=O

C1-O2-C3-C4 angle (degrees)  energy (eV)
0                            0.342
30                           0.250
60                           0.134
90                           0.112
120                          0.123
150                          0.057
180                          0.000
210                          0.051
240                          0.108
270                          0.072
300                          0.075
330                          0.217

### FC(F)(F)c1ccc(C2=NNCC2)cc1

C7-C8-C9-N10 angle (degrees)  energy (eV)
0                             0.000
30                            0.039
60                            0.158
90                            0.234
120                           0.157
150                           0.040
180                           0.001
210                           0.040
240                           0.157
270                           0.234
300                           0.158
330                           0.039

### O=C(S)[C@@H]1CO1

O1-C2-C4-C5 angle (degrees)  energy (eV)
0                            0.135
30                           0.098
60                           0.121
90                           0.188
120                          0.237
150                          0.217
180                          0.153
210                          0.061
240                          0.000
270                          0.080
300                          0.186
330                          0.189